Computed conformers (gas phase, atoms numbered as in the SMILES, hydrogens last, from a machine-learned potential, ±0.4 kJ/mol):

**CS[C@@H]1CC[C@@H](Br)[C@H]2C[C@H]3CCNCC[C@@H]3C[C@H]21**

{"conformer": "1", "shape": "C1-S2-C3-C4 -63°", "energy_above_the_lowest_kj_per_mol": 0.00}
{"conformer": "2", "shape": "C1-S2-C3-C4 -169°", "energy_above_the_lowest_kj_per_mol": 1.53}
{"conformer": "3", "shape": "C1-S2-C3-C4 -65°", "energy_above_the_lowest_kj_per_mol": 2.37}
{"conformer": "4", "shape": "C1-S2-C3-C4 55°", "energy_above_the_lowest_kj_per_mol": 6.15}
{"conformer": "5", "shape": "C1-S2-C3-C4 60°", "energy_above_the_lowest_kj_per_mol": 8.23}

**CS[C@@H]1CC[C@@](C#N)([Si](C)(C)CCO[C@@H]2CCCS2)S1**

{"conformer": "1", "shape": "C1-S2-C3-C4 61°; C5-C6-Si9-C10 174°; C6-Si9-C12-C13 -160°; Si9-C12-C13-O14 -49°; C12-C13-O14-C15 -178°", "energy_above_the_lowest_kj_per_mol": 0.00}
{"conformer": "2", "shape": "C1-S2-C3-C4 175°; C5-C6-Si9-C10 -68°; C6-Si9-C12-C13 175°; Si9-C12-C13-O14 69°; C12-C13-O14-C15 -168°", "energy_above_the_lowest_kj_per_mol": 0.15}
{"conformer": "3", "shape": "C1-S2-C3-C4 -74°; C5-C6-Si9-C10 55°; C6-Si9-C12-C13 173°; Si9-C12-C13-O14 68°; C12-C13-O14-C15 -167°", "energy_above_the_lowest_kj_per_mol": 2.89}
{"conformer": "4", "shape": "C1-S2-C3-C4 60°; C5-C6-Si9-C10 166°; C6-Si9-C12-C13 79°; Si9-C12-C13-O14 -67°; C12-C13-O14-C15 163°", "energy_above_the_lowest_kj_per_mol": 4.68}
{"conformer": "5", "shape": "C1-S2-C3-C4 60°; C5-C6-Si9-C10 -67°; C6-Si9-C12-C13 82°; Si9-C12-C13-O14 -175°; C12-C13-O14-C15 -70°", "energy_above_the_lowest_kj_per_mol": 8.63}

**CS[C@@H]1CC[C@@](C#N)([Si](C)(C)CCO[C@H]2CCCS2)S1**

{"conformer": "1", "shape": "C1-S2-C3-C4 61°; C5-C6-Si9-C10 -179°; C6-Si9-C12-C13 -158°; Si9-C12-C13-O14 -52°; C12-C13-O14-C15 178°", "energy_above_the_lowest_kj_per_mol": 0.00}
{"conformer": "2", "shape": "C1-S2-C3-C4 -177°; C5-C6-Si9-C10 62°; C6-Si9-C12-C13 -49°; Si9-C12-C13-O14 76°; C12-C13-O14-C15 -174°", "energy_above_the_lowest_kj_per_mol": 4.15}
{"conformer": "3", "shape": "C1-S2-C3-C4 -177°; C5-C6-Si9-C10 53°; C6-Si9-C12-C13 -161°; Si9-C12-C13-O14 -52°; C12-C13-O14-C15 178°", "energy_above_the_lowest_kj_per_mol": 5.92}
{"conformer": "4", "shape": "C1-S2-C3-C4 -72°; C5-C6-Si9-C10 60°; C6-Si9-C12-C13 -80°; Si9-C12-C13-O14 -69°; C12-C13-O14-C15 177°", "energy_above_the_lowest_kj_per_mol": 8.38}
{"conformer": "5", "shape": "C1-S2-C3-C4 60°; C5-C6-Si9-C10 176°; C6-Si9-C12-C13 -178°; Si9-C12-C13-O14 177°; C12-C13-O14-C15 70°", "energy_above_the_lowest_kj_per_mol": 11.15}

**CS[C@@H]1CC[C@@H](C(=O)O)[C@@H]([C@@H](CO)NC(=O)n2cc(C#N)nn2)C1**

{"conformer": "1", "shape": "C1-S2-C3-C4 -65°; C5-C6-C7-O8 2°; C6-C7-O9-H34 -178°; C6-C10-C11-C12 -179°; C10-C11-C12-O13 57°; S2 on C3 equatorial; C7 on C6 equatorial; C11 on C10 axial", "energy_above_the_lowest_kj_per_mol": 0.00}
{"conformer": "2", "shape": "C1-S2-C3-C4 -70°; C5-C6-C7-O8 8°; C6-C7-O9-H34 -176°; C6-C10-C11-C12 174°; C10-C11-C12-O13 -81°; S2 on C3 equatorial; C7 on C6 equatorial; C11 on C10 axial", "energy_above_the_lowest_kj_per_mol": 10.87}
{"conformer": "3", "shape": "C1-S2-C3-C4 -65°; C5-C6-C7-O8 25°; C6-C7-O9-H34 -177°; C6-C10-C11-C12 159°; C10-C11-C12-O13 174°; S2 on C3 equatorial; C7 on C6 equatorial; C11 on C10 axial", "energy_above_the_lowest_kj_per_mol": 21.19}
{"conformer": "4", "shape": "C1-S2-C3-C4 -73°; C5-C6-C7-O8 112°; C6-C7-O9-H34 -179°; C6-C10-C11-C12 180°; C10-C11-C12-O13 62°", "energy_above_the_lowest_kj_per_mol": 22.16}
{"conformer": "5", "shape": "C1-S2-C3-C4 -72°; C5-C6-C7-O8 42°; C6-C7-O9-H34 -176°; C6-C10-C11-C12 -60°; C10-C11-C12-O13 -167°", "energy_above_the_lowest_kj_per_mol": 31.72}